Computed reaction energies (isolated molecules, 298.15 K, ±0.4 to 1 kcal/mol)

reaction	type	ΔH (kcal/mol)
O=C(Oc1ccccc1)n1cnnn1 + chlorine, ClCl ⇌ O=C(Oc1ccccc1)n1nnnc1Cl + hydrogen chloride, Cl	chlorination of the aromatic ring	-21.4
O=C(Oc1ccccc1)n1cnnn1 + nitric acid, O[N+](=O)[O-] ⇌ O=C(Oc1ccccc1[N+](=O)[O-])n1cnnn1 + water, O	nitration of the aromatic ring with nitric acid	-24.8
O=C(Oc1ccccc1)n1cnnn1 + nitric acid, O[N+](=O)[O-] ⇌ O=C(Oc1ccc([N+](=O)[O-])cc1)n1cnnn1 + water, O	nitration of the aromatic ring with nitric acid	-28.6
O=C(Oc1ccccc1)n1cnnn1 + water, O ⇌ O=C(O)n1cnnn1 + phenol, Oc1ccccc1	hydrolysis of the C(=O)-O bond	-2.8
CN(C)COCC=O + methylamine, CN ⇌ CN=CCOCN(C)C + water, O	imine formation with methylamine	-4.6
CN(C)COCC=O + chlorine, ClCl ⇌ CN(C)COC(Cl)C=O + hydrogen chloride, Cl	chlorination of a saturated carbon	-31.5
CN(C)COCC=O + hydrogen cyanide, C#N ⇌ CN(C)COCC(O)C#N	addition of hydrogen cyanide to the carbonyl group	-18.0
CN(C)COCC=O + methane, C ⇌ formaldehyde, C=O + CCOCN(C)C	exchange of groups with methane	8.5
OCC(O)(O)B(O)O + methane, C ⇌ ethanol, CCO + OB(O)C(O)O	exchange of groups with methane	10.8
OCC(O)(O)B(O)O + chlorine, ClCl ⇌ OB(O)C(O)(O)C(O)Cl + hydrogen chloride, Cl	chlorination of a saturated carbon	-31.9
OCC(O)(O)B(O)O ⇌ OC=C(O)B(O)O + water, O	loss of water	6.6
OCC(O)(O)B(O)O ⇌ O=CC(O)(O)B(O)O + hydrogen, [H][H]	loss of hydrogen from the alcohol	21.7
O=[N+]([O-])CCBr + chlorine, ClCl ⇌ O=[N+]([O-])CC(Cl)Br + hydrogen chloride, Cl	chlorination of a saturated carbon	-24.7
O=[N+]([O-])CCBr + hydrogen chloride, Cl ⇌ O=[N+]([O-])CCCl + hydrogen bromide, Br	exchange of bromine for chlorine	2.1
O=[N+]([O-])CCBr ⇌ C=C[N+](=O)[O-] + hydrogen bromide, Br	loss of hydrogen bromide	16.4
O=[N+]([O-])CCBr + ammonia, N ⇌ NCC[N+](=O)[O-] + hydrogen bromide, Br	exchange of bromine for amino	2.5
C=C(C)C(C)=C=O + water, O ⇌ CC(=C=O)C(C)CO	addition of water to the C=C bond	-2.7
C=C(C)C(C)=C=O + hydrogen chloride, Cl ⇌ CC(=C=O)C(C)CCl	addition of hydrogen chloride to the C=C bond	-8.2
C=C(C)C(C)=C=O + hydrogen bromide, Br ⇌ CC(=C=O)C(C)CBr	addition of hydrogen bromide to the C=C bond	-10.6
C=C(C)C(C)=C=O + 1,3-butadiene, C=CC=C ⇌ CC(=C=O)C1(C)CC=CCC1	Diels-Alder reaction with 1,3-butadiene	-34.2
O=CCNS(=O)(=O)c1cccc(CO)c1 + methane, C ⇌ formaldehyde, C=O + CCNS(=O)(=O)c1cccc(CO)c1	exchange of groups with methane	9.7
O=CCNS(=O)(=O)c1cccc(CO)c1 + hydrogen peroxide, OO ⇌ O=C(O)CNS(=O)(=O)c1cccc(CO)c1 + water, O	oxidation of the C(=O)-H group with hydrogen peroxide	-89.9
O=CCNS(=O)(=O)c1cccc(CO)c1 + nitric acid, O[N+](=O)[O-] ⇌ O=CCNS(=O)(=O)c1ccc([N+](=O)[O-])c(CO)c1 + water, O	nitration of the aromatic ring with nitric acid	-26.6
O=CCNS(=O)(=O)c1cccc(CO)c1 + water, O ⇌ O=S(=O)(NCC(O)O)c1cccc(CO)c1	hydration of the carbonyl group	-10.0
C#CCC(=O)N(C)CC#N + chlorine, ClCl ⇌ C#CCC(=O)N(C)C(Cl)C#N + hydrogen chloride, Cl	chlorination of a saturated carbon	-25.6
C#CCC(=O)N(C)CC#N + methane, C ⇌ acetylene, C#C + CCC(=O)N(C)CC#N	exchange of groups with methane	4.6
C#CCC(=O)N(C)CC#N + methane, C ⇌ C#CCC(=O)N(C)CC + hydrogen cyanide, C#N	exchange of groups with methane	5.6
C#CCC(=O)N(C)CC#N + water, O ⇌ C#CCC(=O)N(C)CC(N)=O	addition of water to the C≡N bond	-22.6
O=C(CBr)Nc1cccc(C2CC2)c1 + nitric acid, O[N+](=O)[O-] ⇌ O=C(CBr)Nc1cc(C2CC2)cc([N+](=O)[O-])c1 + water, O	nitration of the aromatic ring with nitric acid	-30.3
O=C(CBr)Nc1cccc(C2CC2)c1 + methane, C ⇌ bromomethane, CBr + CC(=O)Nc1cccc(C2CC2)c1	exchange of groups with methane	2.6
O=C(CBr)Nc1cccc(C2CC2)c1 + hydrogen, [H][H] ⇌ CCCc1cccc(NC(=O)CBr)c1	opening of the three-membered ring with hydrogen	-35.3
O=C(CBr)Nc1cccc(C2CC2)c1 + chlorine, ClCl ⇌ O=C(Nc1cccc(C2CC2)c1)C(Cl)Br + hydrogen chloride, Cl	chlorination of a saturated carbon	-23.1